A relaxed molecule: calculated positions (Å); atoms in no particular order

atom,x (Å),y (Å),z (Å)
H1,-3.168,0.817,0.388
H2,-1.743,2.371,-0.793
H3,0.018,-0.566,2.509
H4,-2.113,0.166,-1.689
F5,0.715,-2.027,-0.534
F6,2.721,-1.424,-0.022
F7,1.742,-0.558,-1.731
C8,1.000,0.123,0.390
Si9,-1.968,0.955,-0.455
H10,1.678,0.969,0.429
C11,0.084,-0.182,1.510
C12,1.538,-0.978,-0.473
C13,-0.503,0.338,0.472

SMILES: FC(F)(F)[C@@H]1C=C1[SiH3]